Conformers (calculated, gas phase, atoms numbered as in the SMILES, hydrogens last, machine-learned potential, ±0.1 kcal/mol)

NCc1ccc2ccc(N)nc2c1:

conformer: shape | relative energy (kcal/mol)
- 1: H14-N1-C2-C3 -66°; N1-C2-C3-C4 -51°; C8-C9-N10-H22 29° | 0.00
- 2: H14-N1-C2-C3 60°; N1-C2-C3-C4 -76°; C8-C9-N10-H22 -28° | 0.06
- 3: H14-N1-C2-C3 176°; N1-C2-C3-C4 -109°; C8-C9-N10-H22 166° | 1.29

NCc1ccc2ccc(S)cc2n1:

- 1: H14-N1-C2-C3 -65°; N1-C2-C3-C4 163°; C8-C9-S10-H22 180° | 0.00
- 2: H14-N1-C2-C3 58°; N1-C2-C3-C4 179°; C8-C9-S10-H22 -2° | 0.24
- 3: H14-N1-C2-C3 70°; N1-C2-C3-C4 39°; C8-C9-S10-H22 -180° | 0.34
- 4: H14-N1-C2-C3 -71°; N1-C2-C3-C4 -42°; C8-C9-S10-H22 -10° | 0.63